Molecules in contact (computed, isolated molecules, best geometry found, against the relaxed molecules far apart, ±0.1 kcal/mol)

| pair | energy gained on contact (kcal/mol) | closest contact |
| --- | --- | --- |
| dimethyl sulfide, CSC with benzene, c1ccccc1 | 3.3 | H···H 2.65 Å |
| N#CCC(=O)Cl with ammonia, N | 5.4 | H···N 2.28 Å |
| methylamine, CN with aniline, Nc1ccccc1 | 5.9 | N···H 2.10 Å |
| NCC(Cl)Cl with c1cnc[nH]1 | 7.4 | N···H 1.99 Å |

21
CSC and c1ccccc1, energy gained on contact 3.3 kcal/mol
C 0.03 -0.79 1.98
S -1.58 -1.51 1.64
C -2.52 0.02 1.54
H 0.34 -0.13 1.17
H 0.75 -1.60 2.06
H 0.01 -0.24 2.93
H -3.56 -0.25 1.33
H -2.48 0.55 2.49
H -2.14 0.65 0.74
C -0.42 0.44 -1.60
C 0.37 1.55 -1.29
C 1.72 1.38 -1.01
C 2.28 0.11 -1.05
C 1.49 -1.00 -1.36
C 0.14 -0.83 -1.64
H -1.47 0.57 -1.82
H -0.07 2.53 -1.26
H 2.33 2.23 -0.77
H 3.34 -0.02 -0.84
H 1.93 -1.98 -1.39
H -0.48 -1.69 -1.86

12
N#CCC(=O)Cl and N, energy gained on contact 5.4 kcal/mol
N 1.66 1.31 -1.59
C 0.89 0.48 -1.37
C -0.05 -0.59 -1.06
C -1.50 -0.17 -1.17
O -2.34 -0.79 -1.72
Cl -1.86 1.34 -0.32
H 0.11 -1.44 -1.71
H 0.12 -0.87 -0.01
N 0.68 0.01 2.02
H 1.22 0.81 1.73
H -0.15 0.37 2.46
H 1.22 -0.46 2.74

21
CN and Nc1ccccc1, energy gained on contact 5.9 kcal/mol
C -2.22 -1.96 1.50
N -2.30 -1.87 0.04
H -2.88 -1.21 1.94
H -2.49 -2.94 1.91
H -1.21 -1.72 1.82
H -3.24 -2.07 -0.27
H -1.70 -2.56 -0.39
N -1.14 1.00 -0.13
C 0.23 1.02 -0.33
C 1.00 -0.13 -0.10
C 2.38 -0.10 -0.25
C 3.03 1.07 -0.64
C 2.27 2.21 -0.87
C 0.89 2.19 -0.72
H -1.64 1.72 -0.61
H -1.58 0.09 -0.22
H 0.50 -1.04 0.20
H 2.95 -1.00 -0.07
H 4.10 1.09 -0.75
H 2.75 3.13 -1.17
H 0.31 3.09 -0.90